Interaction energies (computed, gas phase, molecules kept rigid in the shapes that they have in contact, zero with the same shapes far apart, ±0.004 eV)

**C/C(N)=C/Cl and water, O, N···H**

distance (Å): energy (eV)
1.65: -0.093
1.85: -0.230
2.05: -0.260
2.25: -0.244
2.45: -0.211
2.75: -0.160
3.05: -0.117
3.55: -0.070
4.05: -0.043
5.05: -0.019
6.05: -0.010
8.05: -0.004

**C[C@@H](O)Cl and chloroform, ClC(Cl)Cl, H···Cl**

2.04: -0.107
2.24: -0.203
2.44: -0.225
2.64: -0.213
2.84: -0.187
3.14: -0.145
3.44: -0.109
3.94: -0.066
4.44: -0.041
5.44: -0.018
6.44: -0.009
8.44: -0.003

**N#CCCF and acetonitrile, CC#N, C···C**

2.83: -0.182
3.03: -0.300
3.23: -0.326
3.43: -0.311
3.63: -0.280
3.93: -0.228
4.23: -0.183
4.73: -0.128
5.23: -0.091
6.23: -0.051
7.23: -0.032
9.23: -0.015

**N/C=C/C(N)=O and methane, C, C···C**

3.13: -0.033
3.33: -0.067
3.53: -0.074
3.73: -0.070
3.93: -0.061
4.23: -0.046
4.53: -0.033
5.03: -0.019
5.53: -0.010
6.53: -0.004
7.53: -0.002
9.53: 0.000

**acetonitrile, CC#N and chlorine, ClCl, N···Cl**

2.43: -0.052
2.63: -0.125
2.83: -0.141
3.03: -0.133
3.23: -0.115
3.53: -0.086
3.83: -0.063
4.33: -0.038
4.83: -0.024
5.83: -0.008
6.83: -0.003
8.83: -0.001

**NC[C@@H](Br)CO and dimethyl ether, COC, H···O**

1.68: -0.146
1.88: -0.281
2.08: -0.311
2.28: -0.295
2.48: -0.262
2.78: -0.206
3.08: -0.158
3.58: -0.101
4.08: -0.065
5.08: -0.029
6.08: -0.014
8.08: -0.005